Proton affinities (computed, isolated molecules, 298.15 K, ±0.6 kcal/mol)

**COc1ccc(-c2ccc(CN)cc2)cc1**

ion formed: atom | proton affinity (kcal/mol)
- COc1ccc(-c2ccc(C[NH3+])cc2)cc1: N | 223.5
- C[OH+]c1ccc(-c2ccc(CN)cc2)cc1: O | 190.7

**COc1ccc(-c2ccc([SiH3])cc2)cc1**

- C[OH+]c1ccc(-c2ccc([SiH3])cc2)cc1: O | 188.5